Calculated bonds broken and formed (gas phase, 298.15 K, bond dissociation enthalpies in kJ/mol, from a machine-learned potential, ±2 kJ/mol)

NC1C=C1c1cccs1 + hydrogen bromide (Br) → NBr + C1=C(c2cccs2)C1: ΔH 101.0 kJ/mol
  broken: N-C in NC1C=C1c1cccs1 366.3, Br-H in hydrogen bromide (Br) 364.7
  formed: N-Br in NBr 217.8, C-H in C1=C(c2cccs2)C1 412.2

NC(=O)c1cscc1N + water (O) → NC(=O)c1cscc1O + ammonia (N): ΔH 6.7 kJ/mol
  broken: C-N in NC(=O)c1cscc1N 446.1, O-H in water (O) 496.4
  formed: C-O in NC(=O)c1cscc1O 487.2, N-H in ammonia (N) 448.6